# Tautomeric equilibria, calculated (isolated molecules, 298.15 K, ±0.5 kcal/mol)

{"tautomer_a": "CC(C)CNC(=O)C(Cc1ccccc1)C(=O)O", "tautomer_b": "CC(C)CNC(O)=C(Cc1ccccc1)C(=O)O", "delta_h_a_to_b_kcal_per_mol": 7.9, "delta_g_a_to_b_kcal_per_mol": 8.4, "b_at_equilibrium": "<1"}
{"tautomer_a": "CC(C)CNC(=O)C(Cc1ccccc1)C(=O)O", "tautomer_b": "CC(C)CN=C(O)C(Cc1ccccc1)=C(O)O", "delta_h_a_to_b_kcal_per_mol": 26.1, "delta_g_a_to_b_kcal_per_mol": 26.9, "b_at_equilibrium": "<1"}
{"tautomer_a": "CC(C)CNC(=O)C(Cc1ccccc1)C(=O)O", "tautomer_b": "CC(C)CNC(=O)C(Cc1ccccc1)=C(O)O", "delta_h_a_to_b_kcal_per_mol": 7.9, "delta_g_a_to_b_kcal_per_mol": 8.6, "b_at_equilibrium": "<1"}
{"tautomer_a": "CC(C)CNC(=O)C(Cc1ccccc1)C(=O)O", "tautomer_b": "CC(C)CN=C(O)C(Cc1ccccc1)C(=O)O", "delta_h_a_to_b_kcal_per_mol": 14.8, "delta_g_a_to_b_kcal_per_mol": 15.0, "b_at_equilibrium": "<1"}
{"tautomer_a": "CC(C)CNC(=O)C(S)CO", "tautomer_b": "CC(C)CN=C(O)C(S)CO", "delta_h_a_to_b_kcal_per_mol": 14.1, "delta_g_a_to_b_kcal_per_mol": 14.2, "b_at_equilibrium": "<1"}
{"tautomer_a": "CC(C)CNC(=O)C(S)CO", "tautomer_b": "CC(C)CNC(O)C(S)=CO", "delta_h_a_to_b_kcal_per_mol": 23.8, "delta_g_a_to_b_kcal_per_mol": 24.1, "b_at_equilibrium": "<1"}
{"tautomer_a": "CC(C)CNC(=O)C(S)CO", "tautomer_b": "CC(C)CNC(O)C(S)C=O", "delta_h_a_to_b_kcal_per_mol": 19.3, "delta_g_a_to_b_kcal_per_mol": 19.3, "b_at_equilibrium": "<1"}
{"tautomer_a": "CC(C)CNC(=O)C(S)CO", "tautomer_b": "CC(C)CNC(O)=C(S)CO", "delta_h_a_to_b_kcal_per_mol": 22.8, "delta_g_a_to_b_kcal_per_mol": 22.4, "b_at_equilibrium": "<1"}
{"tautomer_a": "CC(CC(=O)O)C(=O)NCC#N", "tautomer_b": "CC(CC(=O)O)C(O)=NCC#N", "delta_h_a_to_b_kcal_per_mol": 11.9, "delta_g_a_to_b_kcal_per_mol": 12.4, "b_at_equilibrium": "<1"}
{"tautomer_a": "CC(CC(=O)O)C(=O)NCC#N", "tautomer_b": "CC(C=C(O)O)=C(O)NCC#N", "delta_h_a_to_b_kcal_per_mol": 44.7, "delta_g_a_to_b_kcal_per_mol": 44.2, "b_at_equilibrium": "<1"}
{"tautomer_a": "CC(CC(=O)O)C(=O)NCC#N", "tautomer_b": "CC(CC(=O)O)=C(O)NCC#N", "delta_h_a_to_b_kcal_per_mol": 23.1, "delta_g_a_to_b_kcal_per_mol": 23.1, "b_at_equilibrium": "<1"}
{"tautomer_a": "CC(CC(=O)O)C(=O)NCC#N", "tautomer_b": "CC(C=C(O)O)C(=O)NCC#N", "delta_h_a_to_b_kcal_per_mol": 22.8, "delta_g_a_to_b_kcal_per_mol": 23.3, "b_at_equilibrium": "<1"}
{"tautomer_a": "CC(CCc1ccccc1)C(=O)NCC(F)(F)F", "tautomer_b": "CC(CCc1ccccc1)=C(O)NCC(F)(F)F", "delta_h_a_to_b_kcal_per_mol": 26.8, "delta_g_a_to_b_kcal_per_mol": 26.5, "b_at_equilibrium": "<1"}
{"tautomer_a": "CC(CCc1ccccc1)C(=O)NCC(F)(F)F", "tautomer_b": "CC(CCc1ccccc1)C(O)=NCC(F)(F)F", "delta_h_a_to_b_kcal_per_mol": 14.8, "delta_g_a_to_b_kcal_per_mol": 14.5, "b_at_equilibrium": "<1"}
{"tautomer_a": "CCC(C(=O)NCBr)C(F)(F)F", "tautomer_b": "CCC(=C(O)NCBr)C(F)(F)F", "delta_h_a_to_b_kcal_per_mol": 20.4, "delta_g_a_to_b_kcal_per_mol": 20.9, "b_at_equilibrium": "<1"}
{"tautomer_a": "CCC(C(=O)NCBr)C(F)(F)F", "tautomer_b": "CCC(C(O)=NCBr)C(F)(F)F", "delta_h_a_to_b_kcal_per_mol": 13.3, "delta_g_a_to_b_kcal_per_mol": 13.4, "b_at_equilibrium": "<1"}
{"tautomer_a": "CCC(C(=O)NCC(C)C)C(C)C", "tautomer_b": "CCC(=C(O)NCC(C)C)C(C)C", "delta_h_a_to_b_kcal_per_mol": 27.9, "delta_g_a_to_b_kcal_per_mol": 28.0, "b_at_equilibrium": "<1"}
{"tautomer_a": "CCC(C(=O)NCC(C)C)C(C)C", "tautomer_b": "CCC(C(O)=NCC(C)C)C(C)C", "delta_h_a_to_b_kcal_per_mol": 14.8, "delta_g_a_to_b_kcal_per_mol": 15.1, "b_at_equilibrium": "<1"}